Reaction enthalpies from bond strengths (computed, gas phase, 298.15 K, bond dissociation enthalpies in kJ/mol, machine-learned potential, ±2 kJ/mol)

CN(C)c1ccc(Br)nn1 + methane (C) → trimethylamine (CN(C)C) + Brc1cccnn1
Broken: N-C in CN(C)c1ccc(Br)nn1 411, C-H in methane (C) 438
Formed: N-C in trimethylamine (CN(C)C) 330, C-H in Brc1cccnn1 458
ΔH = 849 - 788 = 61 kJ/mol